# Calculated isomers of C11H16O3Si (gas phase, 298.15 K, ±0.2 kcal/mol)

isomer: relative enthalpy (kcal/mol)
- C[Si](C)(C)/C(O)=C/C(=O)Cc1ccco1: 0.0
- C[Si](C)(C)/C(O)=C\C(=O)Cc1ccco1: 7.8